# Calculated bonds broken and formed (gas phase, 298.15 K, bond dissociation enthalpies in kJ/mol, ±2 kJ/mol)

NCc1ncc(N)cn1 + hydrogen ([H][H]) -> ammonia (N) + NCc1ncccn1: ΔH -53.9 kJ/mol
  broken: N-C in NCc1ncc(N)cn1 438.9, H-H in hydrogen ([H][H]) 435.4
  formed: N-H in ammonia (N) 448.6, C-H in NCc1ncccn1 479.6